# Enthalpies of homolysis (calculated, isolated molecules, 298.15 K, some bonds left out, ±0.5 kcal/mol)

## CC(=O)c1c[nH]c(C2CC2)n1

bond: radicals formed; enthalpy of homolysis (kcal/mol)
- C-C: [CH3] + O=[C]c1c[nH]c(C2CC2)n1; 87.6
- N-H: CC(=O)C1=C[N]C(C2CC2)=N1 + [H]; 91.7
- C-H: [CH2]C(=O)c1c[nH]c(C2CC2)n1 + [H]; 95.8
- C-H: CC(=O)c1c[nH]c([C]2CC2)n1 + [H]; 100.2
- C-C: C[C]=O + [c]1c[nH]c(C2CC2)n1; 105.7
- C-H: CC(=O)c1c[nH]c(C2[CH]C2)n1 + [H]; 109.6
- C-C: CC(=O)c1c[nH][c]n1 + [CH]1CC1; 120.1
- C-H: CC(=O)c1[c][nH]c(C2CC2)n1 + [H]; 121.6

## C#CC1CC(C(=O)O)CCC1C(=O)O

- C-H: C#C[C]1CC(C(=O)O)CCC1C(=O)O + [H]; 88.8
- C-H: C#CC1C[C](C(=O)O)CCC1C(=O)O + [H]; 91.5
- C-C: C#CC1C[CH]CCC1C(=O)O + O=[C]O; 91.8
- C-C: C#CC1[CH]CCC(C(=O)O)C1 + O=[C]O; 92.3
- C-H: C#CC1CC(C(=O)O)CC[C]1C(=O)O + [H]; 92.5
- C-H: C#CC1CC(C(=O)O)[CH]CC1C(=O)O + [H]; 99.8
- C-H: C#CC1CC(C(=O)O)C[CH]C1C(=O)O + [H]; 100.5
- C-H: C#CC1[CH]C(C(=O)O)CCC1C(=O)O + [H]; 101.2
- C-O: C#CC1CC([C]=O)CCC1C(=O)O + [OH]; 109.1
- C-O: C#CC1CC(C(=O)O)CCC1[C]=O + [OH]; 109.1
- O-H: C#CC1CC(C([O])=O)CCC1C(=O)O + [H]; 109.6
- O-H: C#CC1CC(C(=O)O)CCC1C([O])=O + [H]; 109.8
- C-C: [C]#C + O=C(O)C1[CH]CC(C(=O)O)CC1; 124.2
- C-H: [C]#CC1CC(C(=O)O)CCC1C(=O)O + [H]; 133.3

## CC(=O)CCC(=O)Br

- C-Br: CC(=O)CC[C]=O + [Br]; 70.1
- C-C: [CH2]C(C)=O + [CH2]C(=O)Br; 81.2
- C-C: C[C]=O + [CH2]CC(=O)Br; 84.9
- C-C: [CH3] + O=[C]CCC(=O)Br; 86.5
- C-H: CC(=O)[CH]CC(=O)Br + [H]; 94.3
- C-H: CC(=O)C[CH]C(=O)Br + [H]; 94.4
- C-H: [CH2]C(=O)CCC(=O)Br + [H]; 96.6